Bonds broken and formed (computed, gas phase, 298.15 K, bond dissociation enthalpies in kJ/mol, ±2 kJ/mol)

C1CC(C2CC2)=NO1 + Cl → ClC1CC1 + C1=NOCC1: ΔH 55.6 kJ/mol
  broken: C-C in C1CC(C2CC2)=NO1 481.6, Cl-H in Cl 431.1
  formed: C-Cl in ClC1CC1 383.8, C-H in C1=NOCC1 473.3

C1CC(C2CO2)=NO1 + ClCl → ClC1(C2=NOCC2)CO1 + Cl: ΔH -128.0 kJ/mol
  broken: C-H in C1CC(C2CO2)=NO1 392.1, Cl-Cl in ClCl 242.0
  formed: C-Cl in ClC1(C2=NOCC2)CO1 331.0, H-Cl in Cl 431.1

CC#CC1=NOCC1 + ClCl → Cl + CC#CC1=NOCC1Cl: ΔH -115.9 kJ/mol
  broken: H-C in CC#CC1=NOCC1 351.2, Cl-Cl in ClCl 242.0
  formed: H-Cl in Cl 431.1, C-Cl in CC#CC1=NOCC1Cl 278.0

CC(C)(C)C1=NOCC1 + O → CC(C)(C)O + C1=NOCC1: ΔH 51.4 kJ/mol
  broken: C-C in CC(C)(C)C1=NOCC1 430.4, O-H in O 496.4
  formed: C-O in CC(C)(C)O 402.1, C-H in C1=NOCC1 473.3